## Tautomeric equilibria, computed (gas phase, 298.15 K, ±0.3 kcal/mol)

tautomer A    tautomer B                          ΔH (A to B) (kcal/mol)  ΔG (A to B) (kcal/mol)  B at equilibrium (%)
C=C(O)CC1CO1  (2-oxopropyl)oxirane, CC(=O)CC1CO1  -9.4                    -10.6                   >99
C=C(O)CC1CO1  CC(O)=CC1CO1                        -3.8                    -4.3                    >99